# Calculated conformers of O=C(NB(O)O)c1ccncn1 (isolated molecules, atoms numbered as in the SMILES, hydrogens last, ±0.4 kJ/mol)

| conformer | shape | energy above the lowest (kJ/mol) |
| --- | --- | --- |
| 1 | O1-C2-N3-B4 0°; C2-N3-B4-O5 0°; N3-B4-O5-H14 0°; N3-B4-O6-H15 180°; O1-C2-C7-C8 1°; hydrogen bond O5-H···O1 1.89 Å | 0.00 |
| 2 | O1-C2-N3-B4 157°; C2-N3-B4-O5 -25°; N3-B4-O5-H14 176°; N3-B4-O6-H15 -14°; O1-C2-C7-C8 -32° | 58.26 |
| 3 | O1-C2-N3-B4 -159°; C2-N3-B4-O5 -169°; N3-B4-O5-H14 -171°; N3-B4-O6-H15 -173°; O1-C2-C7-C8 38° | 63.78 |
| 4 | O1-C2-N3-B4 163°; C2-N3-B4-O5 -38°; N3-B4-O5-H14 3°; N3-B4-O6-H15 -15°; O1-C2-C7-C8 -24° | 69.98 |

18
O=C(NB(O)O)c1ccncn1 conformer 1, 0.00 kJ/mol
O 1.17 1.04 -1.19
C 0.25 0.49 -0.60
N -1.06 0.63 -0.90
B -1.56 1.47 -1.98
O -0.72 2.17 -2.77
O -2.91 1.51 -2.13
C 0.55 -0.42 0.57
C 1.86 -0.63 0.97
C 2.04 -1.48 2.05
N 1.02 -2.07 2.68
C -0.19 -1.80 2.20
N -0.49 -1.00 1.18
H -1.68 0.11 -0.30
H 0.20 2.01 -2.49
H -3.16 2.08 -2.86
H 2.67 -0.14 0.45
H 3.03 -1.69 2.43
H -1.03 -2.27 2.70

18
O=C(NB(O)O)c1ccncn1 conformer 2, 58.26 kJ/mol
O -0.33 1.30 -2.35
C 0.11 0.64 -1.44
N 1.40 0.15 -1.42
B 2.20 -0.24 -0.28
O 1.95 0.30 0.93
O 3.28 -1.06 -0.44
C -0.77 0.24 -0.29
C -1.80 1.09 0.10
C -2.61 0.64 1.13
N -2.43 -0.55 1.71
C -1.43 -1.29 1.24
N -0.57 -0.95 0.27
H 1.85 0.29 -2.32
H 2.50 -0.08 1.62
H 3.32 -1.50 -1.28
H -1.96 2.03 -0.39
H -3.42 1.24 1.51
H -1.28 -2.26 1.69

18
O=C(NB(O)O)c1ccncn1 conformer 3, 63.78 kJ/mol
O -0.13 2.25 1.57
C -0.35 1.40 0.73
N -1.48 1.38 -0.03
B -2.10 0.30 -0.76
O -3.10 0.68 -1.61
O -1.74 -0.99 -0.49
C 0.70 0.35 0.45
C 1.45 -0.16 1.50
C 2.44 -1.07 1.17
N 2.69 -1.42 -0.09
C 1.93 -0.83 -1.02
N 0.94 0.03 -0.82
H -2.01 2.24 0.05
H -3.60 -0.03 -2.00
H -2.11 -1.64 -1.07
H 1.26 0.15 2.52
H 3.05 -1.53 1.93
H 2.15 -1.09 -2.05

18
O=C(NB(O)O)c1ccncn1 conformer 4, 69.98 kJ/mol
O 2.56 -0.60 0.35
C 1.51 0.00 0.29
N 1.39 1.35 0.50
B 0.32 2.30 0.17
O -0.42 2.26 -0.97
O 0.13 3.38 0.97
C 0.23 -0.76 0.03
C 0.28 -1.99 -0.61
C -0.93 -2.64 -0.77
N -2.08 -2.14 -0.32
C -2.01 -0.96 0.29
N -0.91 -0.23 0.49
H 2.26 1.73 0.84
H -0.21 1.53 -1.54
H 0.57 3.32 1.81
H 1.22 -2.39 -0.95
H -0.98 -3.60 -1.26
H -2.93 -0.55 0.67